Calculated proton affinities (isolated molecules, 298.15 K, ±0.5 kcal/mol)

O=COc1ncccn1

ion formed        atom  proton affinity (kcal/mol)
O=COc1nccc[nH+]1  N     212.5

O=C=C(CF)CCO

ion formed         atom  proton affinity (kcal/mol)
O=C=C(CF)CC[OH2+]  O     196.7
OCCC(=C=[OH+])CF   O     165.4

CC(=O)OCC#CCF

ion formed         atom  proton affinity (kcal/mol)
CC(=[OH+])OCC#CCF  O     195.9
CC(=O)[OH+]CC#CCF  O     177.5

CC#CCSC(C)=O

ion formed        atom  proton affinity (kcal/mol)
CC#CCSC(C)=[OH+]  O     200.6
CC#CC[SH+]C(C)=O  S     190.2

C#Cc1cocc1OC

ion formed        atom  proton affinity (kcal/mol)
C#Cc1cocc1[OH+]C  O     182.9

O=S(=O)(O)OCCCO

ion formed            atom  proton affinity (kcal/mol)
O=S(=O)(O)OCCC[OH2+]  O     197.6

CC(C)(C#N)C[N+](=O)[O-]

ion formed                   atom  proton affinity (kcal/mol)
CC(C)(C#[NH+])C[N+](=O)[O-]  N     189.9

FCc1ccncc1

ion formed      atom  proton affinity (kcal/mol)
FCc1cc[nH+]cc1  N     222.4